Conformers, calculated (gas phase, atoms numbered as in the SMILES, hydrogens last, machine-learned potential, ±0.1 kcal/mol)

CC(=O)CNC(=O)NC(=O)O:

conformer	shape	ΔE (kcal/mol)
1	C1-C2-C4-N5 179°; C2-C4-N5-C6 179°; C4-N5-C6-O7 0°; N5-C6-N8-C9 0°; C6-N8-C9-O10 1°; hydrogen bond N5-H···O10 1.99 Å	0.00
2	C1-C2-C4-N5 168°; C2-C4-N5-C6 -71°; C4-N5-C6-O7 -14°; N5-C6-N8-C9 -9°; C6-N8-C9-O10 4°; hydrogen bond N5-H···O10 1.94 Å	0.35
3	C1-C2-C4-N5 178°; C2-C4-N5-C6 -177°; C4-N5-C6-O7 -1°; N5-C6-N8-C9 -180°; C6-N8-C9-O10 -180°; hydrogen bond O11-H···O7 1.68 Å	0.63
4	C1-C2-C4-N5 23°; C2-C4-N5-C6 -90°; C4-N5-C6-O7 2°; N5-C6-N8-C9 1°; C6-N8-C9-O10 -1°; hydrogen bond N5-H···O10 1.93 Å	0.77
5	C1-C2-C4-N5 -169°; C2-C4-N5-C6 86°; C4-N5-C6-O7 15°; N5-C6-N8-C9 -178°; C6-N8-C9-O10 179°; hydrogen bond O11-H···O7 1.68 Å	2.22

19
CC(=O)CNC(=O)NC(=O)O conformer 1, 0.00 kcal/mol
C -3.452 0.478 0.597
C -2.090 -0.128 0.403
O -1.876 -1.312 0.520
C -0.981 0.839 0.052
N 0.262 0.135 -0.073
C 1.370 0.813 -0.406
O 1.416 2.010 -0.619
N 2.555 0.060 -0.510
C 2.721 -1.278 -0.311
O 1.863 -2.074 -0.014
O 4.013 -1.609 -0.495
H -3.424 1.194 1.419
H -3.753 1.023 -0.297
H -4.173 -0.303 0.815
H -1.241 1.355 -0.876
H -0.926 1.613 0.822
H 0.289 -0.865 0.082
H 3.361 0.606 -0.761
H 4.066 -2.560 -0.347

19
CC(=O)CNC(=O)NC(=O)O conformer 2, 0.35 kcal/mol
C -1.824 2.194 1.783
C -0.854 1.514 0.857
O -0.624 1.906 -0.262
C -0.168 0.273 1.419
N 0.532 -0.483 0.420
C -0.215 -1.158 -0.480
O -1.403 -1.378 -0.372
N 0.476 -1.669 -1.594
C 1.766 -1.432 -1.960
O 2.585 -0.790 -1.345
O 2.027 -2.030 -3.137
H -2.076 3.178 1.399
H -1.414 2.273 2.789
H -2.727 1.586 1.844
H -0.917 -0.356 1.898
H 0.538 0.589 2.188
H 1.459 -0.211 0.126
H -0.107 -2.184 -2.232
H 2.945 -1.823 -3.342

19
CC(=O)CNC(=O)NC(=O)O conformer 3, 0.63 kcal/mol
C -2.293 2.800 -0.118
C -1.347 1.825 0.518
O -1.012 1.892 1.680
C -0.805 0.731 -0.378
N 0.113 -0.075 0.376
C 0.790 -1.081 -0.207
O 0.646 -1.367 -1.394
N 1.654 -1.768 0.619
C 2.476 -2.851 0.253
O 3.183 -3.368 1.071
O 2.394 -3.218 -1.013
H -2.716 3.450 0.640
H -1.753 3.398 -0.852
H -3.086 2.273 -0.649
H -1.639 0.138 -0.761
H -0.321 1.182 -1.248
H 0.243 0.190 1.340
H 1.736 -1.516 1.589
H 1.737 -2.637 -1.463

19
CC(=O)CNC(=O)NC(=O)O conformer 4, 0.77 kcal/mol
C -0.637 1.049 2.153
C -1.591 -0.088 1.925
O -2.381 -0.464 2.760
C -1.590 -0.767 0.558
N -0.373 -0.631 -0.206
C -0.208 0.403 -1.049
O -1.000 1.307 -1.220
N 1.000 0.414 -1.775
C 2.014 -0.495 -1.737
O 2.062 -1.490 -1.050
O 2.989 -0.133 -2.587
H -0.840 1.499 3.119
H -0.743 1.785 1.355
H 0.390 0.684 2.123
H -1.811 -1.820 0.709
H -2.408 -0.323 -0.010
H 0.364 -1.319 -0.155
H 1.092 1.200 -2.397
H 3.670 -0.810 -2.517

CC(=O)CNC(=O)NC1CC1:

conformer	shape	ΔE (kcal/mol)
1	C1-C2-C4-N5 180°; C2-C4-N5-C6 -155°; C4-N5-C6-O7 -11°; N5-C6-N8-C9 15°; C6-N8-C9-C10 -82°	0.00
2	C1-C2-C4-N5 168°; C2-C4-N5-C6 -83°; C4-N5-C6-O7 -21°; N5-C6-N8-C9 6°; C6-N8-C9-C10 -75°	0.44
3	C1-C2-C4-N5 167°; C2-C4-N5-C6 -75°; C4-N5-C6-O7 -21°; N5-C6-N8-C9 -23°; C6-N8-C9-C10 82°	1.08
4	C1-C2-C4-N5 173°; C2-C4-N5-C6 157°; C4-N5-C6-O7 10°; N5-C6-N8-C9 -169°; C6-N8-C9-C10 -151°	1.68
5	C1-C2-C4-N5 30°; C2-C4-N5-C6 -88°; C4-N5-C6-O7 -5°; N5-C6-N8-C9 19°; C6-N8-C9-C10 -153°	1.99

CC(=O)CNC(=O)NCC#N:

conformer	shape	ΔE (kcal/mol)
1	C1-C2-C4-N5 175°; C2-C4-N5-C6 163°; C4-N5-C6-O7 8°; N5-C6-N8-C9 -166°; C6-N8-C9-C10 84°	0.00
2	C1-C2-C4-N5 175°; C2-C4-N5-C6 156°; C4-N5-C6-O7 10°; N5-C6-N8-C9 -169°; C6-N8-C9-C10 -167°	0.60
3	C1-C2-C4-N5 165°; C2-C4-N5-C6 -78°; C4-N5-C6-O7 -14°; N5-C6-N8-C9 168°; C6-N8-C9-C10 -83°	0.89
4	C1-C2-C4-N5 165°; C2-C4-N5-C6 -78°; C4-N5-C6-O7 -13°; N5-C6-N8-C9 171°; C6-N8-C9-C10 174°	1.52

CC(=O)CNC(=O)NCC(=O)O:

conformer	shape	ΔE (kcal/mol)
1	C1-C2-C4-N5 -176°; C2-C4-N5-C6 -153°; C4-N5-C6-O7 -11°; N5-C6-N8-C9 169°; C6-N8-C9-C10 -155°	0.00
2	C1-C2-C4-N5 177°; C2-C4-N5-C6 167°; C4-N5-C6-O7 10°; N5-C6-N8-C9 -168°; C6-N8-C9-C10 -79°; hydrogen bond O12-H···O7 1.73 Å	0.04
3	C1-C2-C4-N5 174°; C2-C4-N5-C6 164°; C4-N5-C6-O7 7°; N5-C6-N8-C9 -166°; C6-N8-C9-C10 78°	0.13
4	C1-C2-C4-N5 165°; C2-C4-N5-C6 -77°; C4-N5-C6-O7 -15°; N5-C6-N8-C9 172°; C6-N8-C9-C10 -164°	0.69
5	C1-C2-C4-N5 163°; C2-C4-N5-C6 -79°; C4-N5-C6-O7 -13°; N5-C6-N8-C9 168°; C6-N8-C9-C10 -82°	1.04